## Geometry (computed, isolated molecules, Å, at the energy minimum)

42
C13H19ClN4O5
O 0.611 -1.684 -1.005
H 3.131 0.686 3.323
H 2.436 -2.420 -1.663
C 0.138 2.137 0.040
H -3.665 0.053 -1.062
H -2.345 1.513 0.350
C 1.461 -2.155 -2.064
H 1.442 0.662 3.804
C -1.806 0.828 -0.311
O -0.584 1.457 2.257
H 2.537 1.404 1.051
C 0.176 -0.235 0.820
O 2.049 0.003 -0.721
Cl -0.554 0.848 -3.988
H 2.708 -1.128 1.686
H 2.198 -1.631 3.288
H -1.467 -1.316 -0.068
N -1.190 -1.728 -3.847
C -2.758 0.505 -1.456
C 1.794 1.485 1.841
C -1.340 -0.514 -3.374
H 0.954 -3.018 -2.477
H -1.877 -0.454 1.411
N -2.214 -0.530 -2.354
N -1.993 -2.508 -3.085
C 1.978 -0.937 2.476
H -0.363 2.281 2.698
O -3.096 1.642 -2.170
H -0.146 -1.034 2.774
H 1.057 2.351 -0.497
H -2.295 2.176 -2.233
O -0.722 1.521 -0.913
C -1.317 -0.390 0.481
N -2.613 -1.808 -2.197
C 2.119 0.503 2.962
C 0.412 1.229 1.247
H 0.448 -2.220 1.615
H 1.820 2.517 2.211
C 0.565 -1.192 1.962
C 1.047 -0.581 -0.386
H 1.578 -1.386 -2.822
H -0.312 3.070 0.396
SMILES: COC(=O)[C@@]12CCCC[C@@]1(O)CO[C@@H]([C@@H](O)n1nnnc1Cl)C2

42
C13H19ClN4O5
H -2.639 -0.417 2.336
C 3.682 1.083 0.474
Cl 4.227 0.221 1.816
H 2.378 0.094 -3.242
H -0.342 -0.903 2.963
H 2.724 -1.075 -1.944
N 2.526 2.443 -0.746
C -2.604 -1.338 -1.548
O 0.934 -0.024 -1.843
C 1.961 -0.677 -2.606
C 1.636 2.229 1.519
C -0.377 1.355 0.165
H -2.306 -2.551 1.687
O 0.602 -1.965 -0.787
H 1.009 3.731 0.500
C -0.025 -0.984 1.917
H -1.651 0.517 -2.162
H -3.884 -1.397 0.173
C -1.941 -2.149 0.735
H -3.508 -2.985 -0.476
C 0.315 -0.804 -0.950
H 2.143 2.095 2.473
H -1.866 -1.980 -2.037
O 1.265 3.561 1.413
H 0.446 -1.948 1.749
N 2.623 1.906 0.483
C -1.997 0.029 -1.250
C -0.825 -0.057 -0.257
H -2.758 0.668 -0.800
H -1.262 1.963 0.334
N 4.240 1.092 -0.714
C -1.256 -0.814 1.015
C 0.442 1.282 1.461
H -1.202 -2.848 0.350
O 0.981 -0.016 1.644
H -0.192 1.543 2.312
H 1.530 -1.485 -3.192
C -3.086 -2.002 -0.262
O -2.197 0.075 1.640
N 3.493 1.954 -1.447
H -3.434 -1.221 -2.245
H 0.195 1.798 -0.649
SMILES: COC(=O)[C@@]12CCCC[C@@]1(O)CO[C@@H]([C@H](O)n1nnnc1Cl)C2

42
C13H19ClN4O5
H -3.601 -0.777 1.022
H 2.928 0.062 -2.117
N -0.019 -0.410 -3.507
C -3.027 -0.308 1.822
C -0.946 -1.583 1.214
C 2.328 -0.138 3.339
H -1.480 2.617 -0.718
O 0.117 1.611 -1.425
C -0.269 -0.293 0.725
H 0.114 -1.159 -1.189
H -1.453 -0.868 3.188
N 1.316 -0.368 -3.295
H -1.555 0.180 -1.660
H 2.811 0.806 3.100
C -1.962 -1.286 2.313
H -2.428 -2.216 2.639
N 0.952 -1.776 -4.914
N -0.218 -1.253 -4.463
C -2.403 0.983 1.296
H 3.063 -0.920 3.490
C -0.717 1.954 -0.318
O -2.069 0.068 -0.849
O 2.254 1.758 -2.952
H 1.834 1.234 -0.365
O 1.522 -0.579 2.240
H -3.170 1.620 0.854
O 0.400 1.342 2.429
Cl 3.538 -1.475 -4.297
H -1.930 1.532 2.109
C 0.552 0.279 1.878
C 1.979 0.541 -2.349
C 1.875 -1.209 -4.181
H -1.455 -2.027 0.359
H -0.185 -2.283 1.558
H 1.522 -1.174 -0.127
H -0.139 2.466 0.452
C 1.166 0.723 -1.073
H 1.458 2.296 -2.850
H -3.723 -0.073 2.628
H 1.715 -0.009 4.227
C 0.670 -0.578 -0.456
C -1.367 0.691 0.222
SMILES: COC(=O)[C@@]12CCCC[C@@]1(O)CO[C@H]([C@H](O)n1nnnc1Cl)C2

48
C19H25NO3
C 2.320 1.831 1.171
H -1.173 4.032 0.707
H -2.636 0.908 -0.823
H -1.294 0.287 1.198
H 2.518 -4.953 -3.777
H -0.514 1.687 5.111
C 0.801 -0.165 1.298
C 1.161 2.666 0.633
C 0.615 -5.620 -3.031
C -1.445 1.818 4.567
H -1.810 2.829 4.727
H 0.951 -1.057 -2.049
C -0.372 0.649 0.741
H -1.840 1.109 -2.377
H -2.284 2.695 0.996
C -0.549 0.452 -0.775
C 1.437 -3.365 -2.842
H 2.955 -0.232 1.276
H -1.631 -3.631 -1.425
C -0.544 -5.235 -2.370
H 0.357 0.767 -1.301
C -0.732 -3.925 -1.939
H -0.664 3.131 -1.551
O -1.243 1.579 3.170
H 0.768 -0.116 2.390
H 2.212 -2.631 -3.024
H 3.262 2.212 0.775
H 1.191 2.661 -0.459
H 0.745 -6.640 -3.359
H 0.677 -1.218 1.036
H -2.182 1.088 4.882
O 0.302 3.197 3.219
C -1.355 2.976 0.492
O -1.794 -1.588 -0.626
N 0.170 -1.634 -1.791
H 2.253 0.222 -0.259
C 0.268 -2.982 -2.178
C -0.205 2.142 1.095
H -2.392 3.320 -1.354
C -1.726 1.273 -1.304
H -1.323 -5.961 -2.182
H 2.366 1.944 2.256
C -0.803 -1.021 -1.048
C -0.315 2.366 2.599
C 1.608 -4.674 -3.265
H 1.265 3.703 0.952
C -1.530 2.751 -1.004
C 2.155 0.355 0.823
SMILES: COC(=O)[C@@]12CCCC[C@@H]1[C@@H](C(=O)Nc1ccccc1)CCC2

33
C11H18O2S2
H 3.152 -2.966 2.113
C -0.447 -1.709 -0.462
C 1.274 -0.603 1.006
C -2.410 -0.567 0.609
H -1.775 0.515 -1.859
H -2.127 -2.706 0.446
H -2.960 -0.521 -0.335
H -0.911 -1.634 -1.449
H 2.244 0.356 -1.137
S 0.453 0.563 -2.739
H 0.906 3.294 -2.087
H 2.172 -1.865 3.123
S -1.431 2.792 -1.913
C -0.886 1.098 -1.617
C -0.419 0.805 -0.187
C 2.742 -1.966 2.204
H 0.240 1.615 0.128
C 0.065 3.720 -1.542
C -1.527 -1.810 0.610
C 1.401 -0.270 -1.431
H -2.204 1.589 0.709
C -1.579 0.699 0.802
O 1.886 -1.797 1.068
H 0.181 -2.599 -0.469
O 1.429 0.255 1.838
H -3.159 -0.632 1.399
H 3.534 -1.222 2.193
C 0.433 -0.471 -0.253
H 0.276 3.744 -0.476
H 1.778 -1.220 -1.804
H -1.057 -1.922 1.593
H -1.160 0.704 1.810
H -0.113 4.734 -1.891
SMILES: COC(=O)[C@@]12CCCC[C@@H]1[C@@H](SC)SC2

33
C11H18O2S2
H -1.684 1.334 -0.202
H -3.110 -1.619 1.788
H 0.750 -2.763 -0.436
O -0.242 1.114 1.660
H -0.934 -1.322 -1.468
C 1.145 -1.799 -0.118
C 2.245 1.217 2.389
H -2.219 -0.120 2.009
H -1.269 -2.626 0.554
S 0.861 1.907 -1.362
H -3.830 0.160 0.184
C -0.005 -0.918 0.367
C -1.901 0.421 -0.753
H 1.676 1.318 3.309
C 0.484 0.186 -1.798
H 1.824 2.046 -3.567
C -0.637 -0.404 -0.944
C 2.186 2.174 -2.548
H 0.212 0.170 -2.853
H -2.294 0.709 -1.730
C 0.470 0.224 1.261
H 3.283 0.985 2.599
H 2.530 3.197 -2.417
C -2.928 -0.424 0.002
H 2.162 2.133 1.810
H -3.220 -1.270 -0.629
O 1.757 0.116 1.615
H 3.009 1.488 -2.353
C -1.071 -1.722 1.137
C -2.379 -0.953 1.326
S 1.885 -0.966 -1.566
H 1.915 -1.951 0.631
H -0.671 -2.045 2.101
SMILES: COC(=O)[C@@]12CCCC[C@H]1[C@@H](SC)SC2